## Geometry (computed, isolated molecules, Å, at the energy minimum)

### CSCNCNC(C)=O, C5H12N2OS

21
CSCNCNC(C)=O
C -0.861 -0.561 -2.066
H 1.044 0.096 -1.706
S 1.329 1.399 1.815
O -1.831 -1.164 -1.634
H -0.398 1.513 0.251
C 0.396 -1.071 -0.034
H 2.265 0.600 3.831
H -1.061 1.267 1.873
H -1.834 0.488 -3.637
C 1.272 0.535 3.394
N -0.438 -0.496 0.993
H 1.008 -0.507 3.234
H -0.644 -0.695 -4.172
H -1.404 -0.711 0.782
C -0.850 0.077 -3.432
N 0.285 -0.453 -1.348
H 0.553 1.003 4.062
H -0.097 0.857 -3.525
H 0.122 -2.119 -0.122
H 1.438 -0.992 0.265
C -0.293 0.934 1.176

Rotational constants (GHz): 3.384, 0.609, 0.574

### FCNCc1ccccc1, C8H10FN

20
FCNCc1ccccc1
H -1.398 0.800 -1.611
C 1.753 -1.583 0.647
C -0.540 -2.305 0.728
H -0.386 3.343 0.886
H -0.030 2.894 -1.359
H 0.219 0.827 -2.312
C 0.788 -2.484 1.090
C 0.054 -0.319 -0.519
H -1.941 -1.077 -0.345
H -1.295 -2.998 1.072
F -2.094 2.509 0.240
C 1.387 -0.507 -0.150
C -0.704 2.395 0.463
H 2.130 0.204 -0.484
N 0.016 2.119 -0.714
C -0.333 0.859 -1.373
C -0.904 -1.224 -0.072
H 2.789 -1.718 0.925
H -0.583 1.584 1.176
H 1.073 -3.319 1.714

Rotational constants (GHz): 2.726, 0.791, 0.715

### N#CCNCBr, C3H5BrN2

11
N#CCNCBr
C 0.424 0.945 0.382
H 0.034 0.785 1.392
N -0.449 0.404 -0.646
C -0.760 -0.961 -0.525
Br -1.763 -1.438 1.152
H 0.135 -1.569 -0.469
H -1.276 0.974 -0.742
N 2.785 -0.189 0.253
H 0.536 2.015 0.219
C 1.750 0.322 0.304
H -1.417 -1.287 -1.320

Rotational constants (GHz): 5.112, 1.059, 0.984

### N#CCNCC(N)=O, C4H7N3O

15
N#CCNCC(N)=O
C -1.427 0.119 0.575
C 1.612 -0.501 -0.128
N 1.822 0.070 1.083
H -2.029 0.768 1.209
C -2.334 -0.628 -0.319
H 1.322 0.909 1.318
H 0.942 0.757 -1.682
H -0.897 1.599 -0.709
N -3.027 -1.183 -1.061
C 0.477 0.110 -0.938
N -0.434 0.913 -0.130
O 2.268 -1.423 -0.567
H -0.012 -0.707 -1.476
H 2.632 -0.209 1.604
H -0.917 -0.594 1.222

Rotational constants (GHz): 4.057, 1.150, 1.023

### N#CCNCC=O, C4H6N2O

13
N#CCNCC=O
H 0.853 -0.693 -1.433
H 1.239 -0.407 0.260
C 0.352 1.867 0.972
C -0.484 1.525 -0.202
O -0.936 -2.473 0.432
H 0.909 -2.869 -0.263
H -1.426 2.062 -0.122
C 0.431 -0.714 -0.425
N -0.749 0.113 -0.344
C 0.109 -2.137 -0.067
H -1.350 -0.235 0.392
H 0.027 1.894 -1.091
N 1.025 2.068 1.891

Rotational constants (GHz): 5.774, 1.406, 1.294

### N#CCNCCN, C4H9N3

16
N#CCNCCN
H -2.176 -0.928 0.312
H 2.517 -0.370 0.540
C 1.659 0.299 0.492
C -1.842 -1.053 -1.750
H 0.548 1.378 1.801
H 0.715 -1.001 -0.940
N 1.385 0.811 1.829
N -1.729 -1.651 -2.733
H 0.187 -1.225 0.736
H 1.901 1.081 -0.241
H -2.715 0.469 -0.608
H 2.140 1.399 2.151
N -0.676 0.425 -0.174
H -0.464 1.100 -0.899
C -1.910 -0.257 -0.504
C 0.462 -0.478 -0.011

Rotational constants (GHz): 7.654, 1.186, 1.077